# Calculated enthalpies of isomers (isolated molecules, 298.15 K)

## C5H10N2O2 (±0.4 kcal/mol)

isomer: enthalpy above the lowest of these (kcal/mol)
- O=C(O)N1CCNCC1: 0.0
- NC(=O)N1CCOCC1: 7.8
- NC(=O)[C@@H]1CNCCO1: 11.4
- N[C@@H]1CN(C=O)CCO1: 14.0
- O=CN1CCN(O)CC1: 45.9
- NN1CCO[C@@H](C=O)C1: 54.7

## C13H24O4S4 (±0.3 kcal/mol)

- CS[C@@H]1CC[C@@]2(S(C)(=O)=O)[C@H](S(C)(=O)=O)CCCC[C@H]2S1: 0.0
- CS[C@@H]1CC[C@@]2(S(C)(=O)=O)[C@H](CCCC[C@@H]2S(C)(=O)=O)S1: 1.3
- CS[C@@H]1CC[C@]2(S(C)(=O)=O)[C@@H](CCCC[C@@H]2S(C)(=O)=O)S1: 1.5
- CS[C@@H]1CC[C@@]2(S(C)(=O)=O)[C@@H](CCCC[C@@H]2S(C)(=O)=O)S1: 2.3

## C9H18N5O3PS2 (±0.3 kcal/mol)

- COC(=O)NC[P@@](C)n1c(SC)nnc1S[C@@H](C)NO: 0.0
- COC(=O)NC[P@@](C)n1c(SC)nnc1S[C@H](C)NO: 3.0

## C8H16N2O (±0.2 kcal/mol)

- C1NC[C@@H]2CCOCC[C@H]2N1: 0.0
- C1NC[C@@H]2CCOCC[C@@H]2N1: 1.4

## C14H21BN4O4 (±0.3 kcal/mol)

- CC(=O)N[C@@H]1C[C@@H](N(C)c2ccncn2)[C@](B(O)O)(C(C)=O)C1: 0.0
- CC(=O)N[C@@H]1C[C@H](N(C)c2ccncn2)[C@@](B(O)O)(C(C)=O)C1: 2.1
- CC(=O)N[C@@H]1C[C@H](N(C)c2ccncn2)[C@](B(O)O)(C(C)=O)C1: 2.4
- CC(=O)N[C@@H]1C[C@@H](N(C)c2ccncn2)[C@@](B(O)O)(C(C)=O)C1: 3.6

## C10H16O3 (±0.2 kcal/mol)

- COC(=O)C/C=C/C(=O)CC(C)C: 0.0
- COC(=O)C/C=C\C(=O)CC(C)C: 0.4

## C8H11OP (±0.2 kcal/mol)

- C#C/C=C\[C@@H](C=O)P(C)C: 0.0
- C#C/C=C/[C@@H](C=O)P(C)C: 1.4

## C8H11NO2 (±0.5 kcal/mol)

- C[C@@H](O)Cc1ccnc(O)c1: 0.0
- N#CC[C@@H](C=O)/C=C/CCO: 34.5
- CC#CN[C@@H](C(=O)O)C1CC1: 60.2